Calculated forces (±0.009 eV/Å), one bond to hydrogen stretched or pressed. Atoms in the order of the SMILES, hydrogens last

| molecule | bond | relaxed length (Å) | length (Å) | force on H, away from its neighbour (eV/Å) | energy above the relaxed shape (eV) |
| --- | --- | --- | --- | --- | --- |
| CC(=O)C[C@@H](CC=O)CC(=O)O | C4–H16 | 1.097 | 1.206 | -2.549 | 0.156 |
| CN(Cc1ccc(N)cc1)[N+](=O)[O-] | N8–H21 | 1.006 | 1.308 | -5.593 | 1.156 |